Calculated positions (Å), a relaxed molecule. Atoms in the order of the SMILES, hydrogens last

22
C8H11ClO2
C -0.402 2.712 1.224
C -0.983 2.268 0.113
C -0.972 0.835 -0.327
O -0.334 0.038 0.640
C -0.600 -1.343 0.444
C 0.211 -2.100 1.435
C 1.036 -3.106 1.165
Cl 1.317 -3.726 -0.424
C -0.259 0.777 -1.687
C 1.228 0.560 -1.666
O -0.893 0.950 -2.702
H -0.437 3.760 1.481
H 0.105 2.036 1.895
H -1.490 2.945 -0.564
H -2.001 0.497 -0.497
H -0.352 -1.652 -0.575
H -1.668 -1.531 0.600
H 0.123 -1.796 2.470
H 1.600 -3.623 1.925
H 1.631 0.758 -2.654
H 1.452 -0.466 -1.376
H 1.688 1.208 -0.921

Bonds of each atom but hydrogen, with their lengths:
C1: C2 1.330, H12 1.080, H13 1.079
C2: C1 1.330, C3 1.499, H14 1.083
C3: C2 1.499, O4 1.406, C9 1.537, H15 1.096
O4: C3 1.406, C5 1.420
C5: O4 1.420, C6 1.488, H16 1.093, H17 1.096
C6: C5 1.488, C7 1.329, H18 1.082
C7: C6 1.329, Cl8 1.729, H19 1.078
Cl8: C7 1.729
C9: C3 1.537, C10 1.503, O11 1.209
C10: C9 1.503, H20 1.085, H21 1.089, H22 1.089
O11: C9 1.209

Double bonds: C1=C2, C6=C7, C9=O11

SMILES: C=C[C@H](OC/C=C\Cl)C(C)=O